## Calculated bond strengths (gas phase, 298.15 K, from a machine-learned potential, ±0.5 kcal/mol)

### C#CCCC(=O)C=C

bond: radicals formed; bond dissociation enthalpy (kcal/mol)
- C-C: C#C[CH2] + [CH2]C(=O)C=C; 73.7
- C-C: C#CC[CH2] + C=C[C]=O; 84.8
- C-H: C#C[CH]CC(=O)C=C + [H] (hydrogen atom); 89.8
- C-H: C#CC[CH]C(=O)C=C + [H] (hydrogen atom); 93.5
- C-C: C#CCC[C]=O + [CH]=C (vinyl radical); 95.7
- C-H: C#CCCC(=O)[C]=C + [H] (hydrogen atom); 109.0
- C-H: [CH]=CC(=O)CCC#C + [H] (hydrogen atom); 110.9
- C-C: [C]#C + [CH2]CC(=O)C=C; 125.3
- C-H: [C]#CCCC(=O)C=C + [H] (hydrogen atom); 133.2

### C=CC(=O)CBr

- C-Br: [CH2]C(=O)C=C + [Br] (bromine atom); 62.7
- C-C: C=C[C]=O + [CH2]Br; 80.8
- C-H: C=CC(=O)[CH]Br + [H] (hydrogen atom); 91.1
- C-C: [CH]=C (vinyl radical) + O=[C]CBr; 94.5
- C-H: C=[C]C(=O)CBr + [H] (hydrogen atom); 108.1
- C-H: [CH]=CC(=O)CBr + [H] (hydrogen atom); 111.0

### C=CC(=O)CC(=O)O

- C-C: C=C[C]=O + [CH2]C(=O)O; 78.0
- C-C: [CH2]C(=O)C=C + O=[C]O; 85.5
- C-H: C=CC(=O)[CH]C(=O)O + [H] (hydrogen atom); 90.9
- C-C: [CH]=C (vinyl radical) + O=[C]CC(=O)O; 96.6
- C-H: C=[C]C(=O)CC(=O)O + [H] (hydrogen atom); 108.4
- C-O: C=CC(=O)C[C]=O + [OH] (hydroxyl radical); 109.5
- O-H: C=CC(=O)CC([O])=O + [H] (hydrogen atom); 110.6
- C-H: [CH]=CC(=O)CC(=O)O + [H] (hydrogen atom); 111.3

### C=CC(=O)CC(N)=O

- C-C: C=C[C]=O + [CH2]C(N)=O; 81.0
- C-C: [CH2]C(=O)C=C + N[C]=O; 82.5
- C-H: C=CC(=O)[CH]C(N)=O + [H] (hydrogen atom); 91.3
- C-C: [CH]=C (vinyl radical) + NC(=O)C[C]=O; 96.6
- C-N: C=CC(=O)C[C]=O + [NH2] (amino radical); 101.3
- C-H: C=[C]C(=O)CC(N)=O + [H] (hydrogen atom); 107.9
- C-H: [CH]=CC(=O)CC(N)=O + [H] (hydrogen atom); 110.7
- N-H: C=CC(=O)CC([NH])=O + [H] (hydrogen atom); 114.0